Bond dissociation enthalpy by substituent, computed (isolated molecules, 298.15 K, machine-learned potential, ±3 kJ/mol):

substituent: molecule; product; bond dissociation enthalpy (kJ/mol)
vinyl: C=Cc1ccc2nc(Cc3ccccc3)[nH]c2c1; C=Cc1[c]cc2nc(Cc3ccccc3)[nH]c2c1 + [H]; 470.1
methylthio: CSc1ccc2nc(Cc3ccccc3)[nH]c2c1; CSc1[c]cc2nc(Cc3ccccc3)[nH]c2c1 + [H]; 471.1
aminomethyl: NCc1ccc2nc(Cc3ccccc3)[nH]c2c1; NCc1[c]cc2nc(Cc3ccccc3)[nH]c2c1 + [H]; 471.6
methoxy: COc1ccc2nc(Cc3ccccc3)[nH]c2c1; COc1[c]cc2nc(Cc3ccccc3)[nH]c2c1 + [H]; 472.9
amino: Nc1ccc2nc(Cc3ccccc3)[nH]c2c1; Nc1[c]cc2nc(Cc3ccccc3)[nH]c2c1 + [H]; 474.8
hydroxy: Oc1ccc2nc(Cc3ccccc3)[nH]c2c1; Oc1[c]cc2nc(Cc3ccccc3)[nH]c2c1 + [H]; 474.9
formyl: O=Cc1ccc2nc(Cc3ccccc3)[nH]c2c1; O=Cc1[c]cc2nc(Cc3ccccc3)[nH]c2c1 + [H]; 475.6
bromo: Brc1ccc2nc(Cc3ccccc3)[nH]c2c1; Brc1[c]cc2nc(Cc3ccccc3)[nH]c2c1 + [H]; 477.9

methyl: Cc1cccc(C(=O)NCCc2ccccc2)c1; Cc1c[c]cc(C(=O)NCCc2ccccc2)c1 + [H]; 470.9
amino: Nc1cccc(C(=O)NCCc2ccccc2)c1; Nc1c[c]cc(C(=O)NCCc2ccccc2)c1 + [H]; 471.2
mercapto: O=C(NCCc1ccccc1)c1cccc(S)c1; O=C(NCCc1ccccc1)c1c[c]cc(S)c1 + [H]; 471.5
H: O=C(NCCc1ccccc1)c1ccccc1; O=C(NCCc1ccccc1)c1c[c]ccc1 + [H]; 471.9
hydroxy: O=C(NCCc1ccccc1)c1cccc(O)c1; O=C(NCCc1ccccc1)c1c[c]cc(O)c1 + [H]; 472.1
bromo: O=C(NCCc1ccccc1)c1cccc(Br)c1; O=C(NCCc1ccccc1)c1c[c]cc(Br)c1 + [H]; 472.3
chloro: O=C(NCCc1ccccc1)c1cccc(Cl)c1; O=C(NCCc1ccccc1)c1c[c]cc(Cl)c1 + [H]; 472.5
fluoro: O=C(NCCc1ccccc1)c1cccc(F)c1; O=C(NCCc1ccccc1)c1c[c]cc(F)c1 + [H]; 473.3

cyclopropyl: C1CCC(C2CC2)C1; [CH]1CCC(C2CC2)C1 + [H]; 402.5
vinyl: C=CC1CCCC1; C=CC1C[CH]CC1 + [H]; 402.5
cyano: N#CC1CCCC1; N#CC1C[CH]CC1 + [H]; 403.9
amino: NC1CCCC1; NC1C[CH]CC1 + [H]; 404.1
azidocarbonyl: [N-]=[N+]=NC(=O)C1CCCC1; [N-]=[N+]=NC(=O)C1C[CH]CC1 + [H]; 404.8
dimethoxyphosphoryl: COP(=O)(OC)C1CCCC1; COP(=O)(OC)C1C[CH]CC1 + [H]; 404.8
carbamoyl: NC(=O)C1CCCC1; NC(=O)C1C[CH]CC1 + [H]; 406.2
nitro: O=[N+]([O-])C1CCCC1; O=[N+]([O-])C1C[CH]CC1 + [H]; 407.8